Geometry and vibrations of CS(=O)(=O)[C@H]1CC(=O)N(Br)C1, C5H8BrNO3S (calculated, isolated molecules, Å, at the energy minimum)

Harmonic vibrations (cm^-1): 49, 52, 88, 152, 185, 212, 220, 231, 266, 309, 345, 435, 457, 511, 543, 571, 652, 690, 753, 805, 918, 952, 956, 971, 991, 1039, 1086, 1156, 1171, 1183, 1214, 1246, 1277, 1307, 1318, 1360, 1376, 1398, 1454, 1462, 1478, 1541, 1800, 3041, 3062, 3078, 3103, 3114, 3137, 3165, 3179
Zero-point energy: 365 kJ/mol
Entropy at 298.15 K (vibrations below 60 cm^-1 counted as 60): 448.5 J/(mol K)
Rotational constants (GHz): 1.487, 0.403, 0.362

19
CS(=O)(=O)[C@H]1CC(=O)N(Br)C1
C -2.010 -0.316 0.061
S -1.236 1.269 -0.043
O -1.546 1.832 -1.325
O -1.535 1.990 1.158
C 0.528 0.950 -0.026
C 0.977 0.186 1.219
C 1.156 -1.253 0.762
O 1.385 -2.219 1.444
N 0.996 -1.242 -0.606
Br 1.473 -2.703 -1.604
C 0.970 0.080 -1.210
H -1.724 -0.810 0.986
H -3.076 -0.102 0.066
H -1.745 -0.913 -0.806
H 0.933 1.958 -0.088
H 1.944 0.542 1.572
H 0.279 0.253 2.050
H 0.271 0.121 -2.043
H 1.959 0.375 -1.567